Conformers of C=C(C)[C@](N)(O)CNC(C)=O (computed, isolated molecules, atoms numbered as in the SMILES, hydrogens last, ±0.1 kcal/mol)

conformer	shape	relative energy (kcal/mol)
1	C1-C2-C4-N5 122°; C2-C4-N5-H17 -174°; C2-C4-O6-H19 -98°; C2-C4-C7-N8 48°; C4-C7-N8-C9 74°; hydrogen bond O6-H···O11 1.81 Å	0.00
2	C1-C2-C4-N5 122°; C2-C4-N5-H17 -60°; C2-C4-O6-H19 -96°; C2-C4-C7-N8 47°; C4-C7-N8-C9 73°; hydrogen bond O6-H···O11 1.81 Å	0.02
3	C1-C2-C4-N5 131°; C2-C4-N5-H17 172°; C2-C4-O6-H19 68°; C2-C4-C7-N8 60°; C4-C7-N8-C9 -98°	1.21
4	C1-C2-C4-N5 -23°; C2-C4-N5-H17 -70°; C2-C4-O6-H19 176°; C2-C4-C7-N8 -70°; C4-C7-N8-C9 -89°	1.40
5	C1-C2-C4-N5 -121°; C2-C4-N5-H17 -55°; C2-C4-O6-H19 -118°; C2-C4-C7-N8 -177°; C4-C7-N8-C9 -87°; hydrogen bond O6-H···O11 1.90 Å	1.93